## Bond dissociation enthalpies, computed (isolated molecules, 298.15 K, machine-learned potential, ±2 kJ/mol)

### Nc1cc2ccc(C3CC3)cc2o1

bond: radicals formed | bond dissociation enthalpy (kJ/mol)
N-H: [NH]c1cc2ccc(C3CC3)cc2o1 + hydrogen atom ([H]) | 329
C-H: Nc1cc2ccc([C]3CC3)cc2o1 + hydrogen atom ([H]) | 403
C-H: Nc1cc2ccc(C3[CH]C3)cc2o1 + hydrogen atom ([H]) | 455
C-H: Nc1cc2c[c]c(C3CC3)cc2o1 + hydrogen atom ([H]) | 471
C-N: amino radical ([NH2]) + [c]1cc2ccc(C3CC3)cc2o1 | 471
C-C: Nc1cc2cc[c]cc2o1 + [CH]1CC1 | 471
C-H: Nc1cc2[c]cc(C3CC3)cc2o1 + hydrogen atom ([H]) | 474
C-H: Nc1cc2ccc(C3CC3)[c]c2o1 + hydrogen atom ([H]) | 479
C-H: Nc1[c]c2ccc(C3CC3)cc2o1 + hydrogen atom ([H]) | 505

### COCCC=CC(C)C

C-C: [CH2]OC + [CH2]C=CC(C)C | 302
C-C: C[CH]C=CCCOC + methyl radical ([CH3]) | 316
C-O: methyl radical ([CH3]) + CC(C)C=CCC[O] | 350
C-H: COCCC=C[C](C)C + hydrogen atom ([H]) | 353
C-O: methoxy radical (C[O]) + [CH2]CC=CC(C)C | 360
C-H: COC[CH]C=CC(C)C + hydrogen atom ([H]) | 364
C-H: CO[CH]CC=CC(C)C + hydrogen atom ([H]) | 398
C-H: [CH2]OCCC=CC(C)C + hydrogen atom ([H]) | 402
C-C: [CH]=CCCOC + isopropyl radical (C[CH]C) | 417
C-C: [CH2]COC + [CH]=CC(C)C | 425
C-H: [CH2]C(C)C=CCCOC + hydrogen atom ([H]) | 427
C-H: COCC[C]=CC(C)C + hydrogen atom ([H]) | 454
C-H: COCCC=[C]C(C)C + hydrogen atom ([H]) | 454